A relaxed molecule, calculated positions (Å). Atoms in the order of the SMILES, hydrogens last

atom  x (Å)   y (Å)   z (Å)
C1    2.945   0.401   1.625
C2    1.843   0.757   0.948
C3    0.994   -0.228  0.318
C4    -0.094  0.039   -0.448
S5    -0.526  1.685   -0.897
C6    -2.300  1.701   -0.560
C7    -0.841  -1.064  -1.082
O8    -1.646  -0.903  -1.981
C9    -0.694  -2.519  -0.629
O10   -0.334  -2.891  0.459
H11   3.570   1.138   2.106
H12   3.239   -0.636  1.708
H13   1.559   1.797   0.865
H14   1.263   -1.265  0.474
H15   -2.824  1.025   -1.228
H16   -2.492  1.451   0.479
H17   -2.620  2.723   -0.746
H18   -1.046  -3.213  -1.409

Bonds of each atom but hydrogen, with their lengths:
C1: C2 1.341, H11 1.079, H12 1.081
C2: C1 1.341, C3 1.445, H13 1.081
C3: C2 1.445, C4 1.357, H14 1.083
C4: C3 1.357, S5 1.760, C7 1.475
S5: C4 1.760, C6 1.806
C6: S5 1.806, H15 1.085, H16 1.086, H17 1.087
C7: C4 1.475, O8 1.217, C9 1.531
O8: C7 1.217
C9: C7 1.531, O10 1.205, H18 1.102
O10: C9 1.205

Double bonds: C1=C2, C3=C4, C7=O8, C9=O10

C3=C4 Z: C2 and S5 on the same side

SMILES: C=C/C=C(\SC)C(=O)C=O